**Calculated bond strengths (gas phase, 298.15 K, some bonds left out, machine-learned potential, ±0.02 eV)**

**O=C(O)C(=O)CC1CC1**

bond: radicals formed | bond dissociation enthalpy (eV)
C-C: O=[C]O + O=[C]CC1CC1 | 3.516
C-H: O=C(O)C(=O)[CH]C1CC1 + [H] | 3.662
C-C: O=[C]C(=O)O + [CH2]C1CC1 | 3.690
C-C: [CH2]C(=O)C(=O)O + [CH]1CC1 | 3.956
C-H: O=C(O)C(=O)C[C]1CC1 + [H] | 4.649
C-O: O=[C]C(=O)CC1CC1 + [OH] | 4.657
C-H: O=C(O)C(=O)CC1[CH]C1 + [H] | 4.730

**O=C(O)C(=O)C[N+](=O)[O-]**

C-N: [CH2]C(=O)C(=O)O + O=[N+][O-] | 2.029
C-C: O=[C]O + O=[C]C[N+](=O)[O-] | 3.466
C-C: O=[C]C(=O)O + [CH2][N+](=O)[O-] | 3.521
C-H: O=C(O)C(=O)[CH][N+](=O)[O-] + [H] | 4.188
C-O: O=[C]C(=O)C[N+](=O)[O-] + [OH] | 4.576

**C#CCC(=O)C=CCN**

C-N: C#CCC(=O)C=C[CH2] + [NH2] | 2.950
C-C: C#C[CH2] + NCC=C[C]=O | 3.074
C-H: C#CCC(=O)C=C[CH]N + [H] | 3.118
C-H: C#C[CH]C(=O)C=CCN + [H] | 3.653
C-C: [CH]=CC(=O)CC#C + [CH2]N | 4.113
C-C: C#CC[C]=O + [CH]=CCN | 4.253
N-H: C#CCC(=O)C=CC[NH] + [H] | 4.354
C-H: C#CCC(=O)[C]=CCN + [H] | 4.668
C-H: C#CCC(=O)C=[C]CN + [H] | 4.672
C-C: [C]#C + [CH2]C(=O)C=CCN | 5.106
C-H: [C]#CCC(=O)C=CCN + [H] | 5.792